A relaxed molecule: computed positions (Å); atoms in the order of the SMILES, hydrogens last

20
C7H11NO
O -0.622 -3.857 -0.763
C -1.891 -3.247 -0.948
N -1.871 -1.833 -0.729
C -0.774 -1.274 -0.394
C -0.718 0.158 -0.155
C 0.418 0.769 0.210
C 0.550 2.205 0.480
C 1.843 2.896 0.115
C 1.513 2.654 1.554
H -0.720 -4.797 -0.922
H -2.248 -3.413 -1.969
H -2.622 -3.670 -0.255
H 0.149 -1.839 -0.273
H -1.640 0.713 -0.278
H 1.320 0.173 0.321
H -0.355 2.785 0.369
H 1.776 3.906 -0.260
H 2.612 2.289 -0.339
H 1.221 3.497 2.160
H 2.058 1.882 2.075

Bonds of each atom but hydrogen, with their lengths:
O1: C2 1.420, H10 0.958
C2: O1 1.420, N3 1.431, H11 1.094, H12 1.092
N3: C2 1.431, C4 1.276
C4: N3 1.276, C5 1.453, H13 1.089
C5: C4 1.453, C6 1.341, H14 1.083
C6: C5 1.341, C7 1.467, H15 1.087
C7: C6 1.467, C8 1.511, C9 1.511, H16 1.081
C8: C7 1.511, C9 1.496, H17 1.079, H18 1.080
C9: C7 1.511, C8 1.496, H19 1.078, H20 1.079

Double bonds: N3=C4, C5=C6

N3=C4 E: C2 and C5 on opposite sides
C5=C6 E: C4 and C7 on opposite sides

SMILES: OC/N=C/C=C/C1CC1